# Computed enthalpies of homolysis of C#Cc1ccncc1C (gas phase, 298.15 K, ±0.5 kcal/mol)

bond: radicals formed, enthalpy of homolysis (kcal/mol)
C-C: [C]#C + Cc1[c]ccnc1, 139.2
C-H: [C]#Cc1ccncc1C + hydrogen atom ([H]), 132.3
C-H: C#Cc1[c]cncc1C + hydrogen atom ([H]), 114.2
C-H: C#Cc1c[c]ncc1C + hydrogen atom ([H]), 107.8
C-H: C#Cc1ccn[c]c1C + hydrogen atom ([H]), 107.4
C-C: C#Cc1[c]cncc1 + methyl radical ([CH3]), 106.2
C-H: C#Cc1ccncc1[CH2] + hydrogen atom ([H]), 89.6